## Bond dissociation enthalpy by substituent, computed (gas phase, 298.15 K, from a machine-learned potential, ±0.5 kcal/mol)

substituent     molecule            product                     bond dissociation enthalpy (kcal/mol)
vinyl           C=Cc1cnccn1         C=Cc1[c]nccn1 + [H]         106.5
amino           Nc1cnccn1           Nc1[c]nccn1 + [H]           105.6
cyano           N#Cc1cnccn1         N#Cc1[c]nccn1 + [H]         108.8
methylthio      CSc1cnccn1          CSc1[c]nccn1 + [H]          107.0
mercapto        Sc1cnccn1           Sc1[c]nccn1 + [H]           107.2
formyl          O=Cc1cnccn1         O=Cc1[c]nccn1 + [H]         109.2
acetoxy         CC(=O)Oc1cnccn1     CC(=O)Oc1[c]nccn1 + [H]     108.1
methylsulfonyl  CS(=O)(=O)c1cnccn1  CS(=O)(=O)c1[c]nccn1 + [H]  110.1